# Bond dissociation enthalpies, calculated (isolated molecules, 298.15 K, some bonds left out, ±0.018 eV)

## C=CO[N+](=O)[O-]

bond  radicals formed                            bond dissociation enthalpy (eV)
N-O   C=C[O] + O=[N+][O-]                        0.686
C-O   vinyl radical ([CH]=C) + [O][N+](=O)[O-]   4.010
C-H   [CH]=CO[N+](=O)[O-] + hydrogen atom ([H])  4.971

## C=CP(=O)(O)O

bond  radicals formed                        bond dissociation enthalpy (eV)
C-P   vinyl radical ([CH]=C) + O=[P](O)O     4.377
C-H   C=[C]P(=O)(O)O + hydrogen atom ([H])   4.705
C-H   [CH]=CP(=O)(O)O + hydrogen atom ([H])  4.798
O-H   C=CP([O])(=O)O + hydrogen atom ([H])   4.988
O-P   C=C[P](=O)O + hydroxyl radical ([OH])  5.226

## C=CP(C)(C)=O

bond  radicals formed                         bond dissociation enthalpy (eV)
C-P   C=C[P](C)=O + methyl radical ([CH3])    3.692
C-P   vinyl radical ([CH]=C) + C[P](C)=O      4.118
C-H   [CH2]P(C)(=O)C=C + hydrogen atom ([H])  4.465
C-H   C=[C]P(C)(C)=O + hydrogen atom ([H])    4.620
C-H   [CH]=CP(C)(C)=O + hydrogen atom ([H])   4.765

## C=CP(C)C

bond  radicals formed                     bond dissociation enthalpy (eV)
C-P   C=C[P]C + methyl radical ([CH3])    3.030
C-P   vinyl radical ([CH]=C) + C[P]C      3.621
C-H   [CH2]P(C)C=C + hydrogen atom ([H])  4.239
C-H   C=[C]P(C)C + hydrogen atom ([H])    4.407
C-H   [CH]=CP(C)C + hydrogen atom ([H])   4.735